Calculated bond dissociation enthalpy by substituent (isolated molecules, 298.15 K, ±2 kJ/mol):

substituent: molecule; product; bond dissociation enthalpy (kJ/mol)
acetyl: CC(=O)C1CN(c2ccccc2)CCO1; CC(=O)[C]1CN(c2ccccc2)CCO1 + [H]; 356
methoxycarbonyl: COC(=O)C1CN(c2ccccc2)CCO1; COC(=O)[C]1CN(c2ccccc2)CCO1 + [H]; 370
carbamoyl: NC(=O)C1CN(c2ccccc2)CCO1; NC(=O)[C]1CN(c2ccccc2)CCO1 + [H]; 377
acetamido: CC(=O)NC1CN(c2ccccc2)CCO1; CC(=O)N[C]1CN(c2ccccc2)CCO1 + [H]; 396
tert-butyl: CC(C)(C)C1CN(c2ccccc2)CCO1; CC(C)(C)[C]1CN(c2ccccc2)CCO1 + [H]; 402
methyl: CC1CN(c2ccccc2)CCO1; C[C]1CN(c2ccccc2)CCO1 + [H]; 402
isopropyl: CC(C)C1CN(c2ccccc2)CCO1; CC(C)[C]1CN(c2ccccc2)CCO1 + [H]; 403
hydroxymethyl: OCC1CN(c2ccccc2)CCO1; OC[C]1CN(c2ccccc2)CCO1 + [H]; 405
H: c1ccc(N2CCOCC2)cc1; [CH]1CN(c2ccccc2)CCO1 + [H]; 407
bromo: BrC1CN(c2ccccc2)CCO1; Br[C]1CN(c2ccccc2)CCO1 + [H]; 412
acetoxy: CC(=O)OC1CN(c2ccccc2)CCO1; CC(=O)O[C]1CN(c2ccccc2)CCO1 + [H]; 415
fluoro: FC1CN(c2ccccc2)CCO1; F[C]1CN(c2ccccc2)CCO1 + [H]; 416

methoxymethyl: COCCC(CN)CO; COCC[C](CN)CO + [H]; 402
4-methylphenyl: Cc1ccc(CC(CN)CO)cc1; Cc1ccc(C[C](CN)CO)cc1 + [H]; 407
isopropyl: CC(C)CC(CN)CO; CC(C)C[C](CN)CO + [H]; 407
dimethylphosphino: CP(C)CC(CN)CO; CP(C)C[C](CN)CO + [H]; 409
chloromethyl: NCC(CO)CCCl; NC[C](CO)CCCl + [H]; 410
propargyl: C#CCCC(CN)CO; C#CCC[C](CN)CO + [H]; 412
ethyl: CCCC(CN)CO; CCC[C](CN)CO + [H]; 413
H: CC(CN)CO; C[C](CN)CO + [H]; 414
dimethylamino: CN(C)CC(CN)CO; CN(C)C[C](CN)CO + [H]; 414

silyl: CN(C[SiH3])[N+](=O)[O-]; C[N]C[SiH3] + O=[N+][O-]; 182
methylsulfinyl: CN(CS(C)=O)[N+](=O)[O-]; C[N]CS(C)=O + O=[N+][O-]; 186
isopropyl: CC(C)CN(C)[N+](=O)[O-]; C[N]CC(C)C + O=[N+][O-]; 197
chloro: CN(CCl)[N+](=O)[O-]; C[N]CCl + O=[N+][O-]; 198
cyclobutyl: CN(CC1CCC1)[N+](=O)[O-]; C[N]CC1CCC1 + O=[N+][O-]; 199
methyl: CCN(C)[N+](=O)[O-]; CC[N]C + O=[N+][O-]; 199
allyl: C=CCCN(C)[N+](=O)[O-]; C=CCC[N]C + O=[N+][O-]; 199
acetoxy: CC(=O)OCN(C)[N+](=O)[O-]; C[N]COC(C)=O + O=[N+][O-]; 199
2-thienyl: CN(Cc1cccs1)[N+](=O)[O-]; C[N]Cc1cccs1 + O=[N+][O-]; 202
benzyl: CN(CCc1ccccc1)[N+](=O)[O-]; C[N]CCc1ccccc1 + O=[N+][O-]; 203
2-furyl: CN(Cc1ccco1)[N+](=O)[O-]; C[N]Cc1ccco1 + O=[N+][O-]; 204
4-aminophenyl: CN(Cc1ccc(N)cc1)[N+](=O)[O-]; C[N]Cc1ccc(N)cc1 + O=[N+][O-]; 206